Binding of pairs of molecules (computed, gas phase, best geometry found, against the relaxed molecules far apart, from a machine-learned potential, ±0.4 kJ/mol)

pair,interaction energy (kJ/mol)
C/C(Br)=C/C=O with Nc1ccccc1 (aniline),-30
S[C@@H]1C=CCC1 with S (hydrogen sulfide),-13
Br (hydrogen bromide) with C (methane),-4
BrCBr with CCO (ethanol),-21

25
C/C(Br)=C/C=O and Nc1ccccc1, interaction energy -30 kJ/mol
C 1.19 1.67 1.92
C 2.00 0.53 1.40
Br 3.27 -0.13 2.64
C 1.86 -0.00 0.18
C 2.60 -1.15 -0.34
O 2.34 -1.67 -1.42
H 0.66 1.37 2.82
H 0.46 1.97 1.17
H 1.83 2.51 2.17
H 1.10 0.42 -0.47
H 3.41 -1.55 0.28
N -0.40 -0.84 -2.71
C -1.07 -0.51 -1.54
C -1.07 -1.41 -0.46
C -1.74 -1.10 0.71
C -2.43 0.10 0.84
C -2.45 0.99 -0.23
C -1.78 0.69 -1.41
H -0.28 -0.06 -3.34
H 0.47 -1.33 -2.56
H -0.53 -2.34 -0.56
H -1.71 -1.80 1.54
H -2.96 0.34 1.76
H -2.99 1.92 -0.16
H -1.79 1.38 -2.24

17
S[C@@H]1C=CCC1 and S, interaction energy -13 kJ/mol
S -0.67 0.95 1.77
C -0.74 0.30 0.06
C -1.62 -0.91 -0.02
C -0.91 -2.02 -0.23
C 0.56 -1.73 -0.35
C 0.60 -0.20 -0.50
H -0.21 -0.18 2.33
H -1.12 1.15 -0.51
H -2.69 -0.87 0.14
H -1.32 -3.02 -0.27
H 1.02 -2.24 -1.20
H 1.09 -2.08 0.54
H 0.65 0.05 -1.56
H 1.46 0.25 -0.00
S 1.45 3.24 -0.60
H 1.01 2.79 0.58
H 1.43 4.52 -0.19

7
Br and C, interaction energy -4 kJ/mol
Br -2.37 -1.94 0.23
H -1.22 -1.11 0.15
C 0.71 0.61 -0.08
H -0.22 1.10 -0.35
H 1.53 1.31 -0.18
H 0.67 0.27 0.96
H 0.89 -0.24 -0.73